Conformers, computed (gas phase, atoms numbered as in the SMILES, hydrogens last, ±0.1 kcal/mol)

CC/C=C\[C@H]1C[C@@H]1CF

conformer: shape | ΔE (kcal/mol)
1: C1-C2-C3-C4 114°; C3-C4-C5-C6 -147°; C6-C7-C8-F9 -150° | 0.00
2: C1-C2-C3-C4 -117°; C3-C4-C5-C6 -148°; C6-C7-C8-F9 -149° | 0.22
3: C1-C2-C3-C4 -117°; C3-C4-C5-C6 55°; C6-C7-C8-F9 81° | 0.60
4: C1-C2-C3-C4 112°; C3-C4-C5-C6 -146°; C6-C7-C8-F9 82° | 0.70

COCC(=S)C(F)F

1: C1-O2-C3-C4 81°; O2-C3-C4-S5 7°; C3-C4-C6-F7 68° | 0.00
2: C1-O2-C3-C4 -172°; O2-C3-C4-S5 -139°; C3-C4-C6-F7 174° | 0.82
3: C1-O2-C3-C4 73°; O2-C3-C4-S5 -132°; C3-C4-C6-F7 177° | 1.23
4: C1-O2-C3-C4 -176°; O2-C3-C4-S5 -89°; C3-C4-C6-F7 -47° | 2.33

C=CC/C=C/C=C\[N+](=O)[O-]

1: C1-C2-C3-C4 -116°; C2-C3-C4-C5 -117°; C4-C5-C6-C7 -180°; C6-C7-N8-O9 0° | 0.00
2: C1-C2-C3-C4 -116°; C2-C3-C4-C5 9°; C4-C5-C6-C7 180°; C6-C7-N8-O9 -2° | 0.19
3: C1-C2-C3-C4 -13°; C2-C3-C4-C5 118°; C4-C5-C6-C7 180°; C6-C7-N8-O9 3° | 0.24
4: C1-C2-C3-C4 -119°; C2-C3-C4-C5 121°; C4-C5-C6-C7 -180°; C6-C7-N8-O9 1° | 0.43